# Heats of reaction (calculated, isolated molecules, 298.15 K, ±0.6 kcal/mol)

reaction: heat of reaction (kcal/mol)
Nc1cnoc1C(F)F + C = Cc1oncc1N + FCF: 2.3
CP(C)C=CBr + BrBr = CP(C)C(Br)C(Br)Br: -22.8
C#CCSCC(N)=O + O = C#CCSCC(=O)O + N: 2.6
CN(C)C(O)C=CC=O + O = CN(C)C(O)C=CC(O)O: -3.1